Computed interaction energies (gas phase, molecules kept rigid in the shapes that they have in contact, zero with the same shapes far apart, ±0.4 kJ/mol):

O=C[C@@H]1C=CC1 and tetrahydrofuran (C1CCOC1), C···O

{"distance_angstrom": 2.50, "energy_kj_per_mol": -14.4}
{"distance_angstrom": 2.70, "energy_kj_per_mol": -23.0}
{"distance_angstrom": 2.90, "energy_kj_per_mol": -25.0}
{"distance_angstrom": 3.10, "energy_kj_per_mol": -23.9}
{"distance_angstrom": 3.30, "energy_kj_per_mol": -21.5}
{"distance_angstrom": 3.60, "energy_kj_per_mol": -17.4}
{"distance_angstrom": 3.90, "energy_kj_per_mol": -13.7}
{"distance_angstrom": 4.40, "energy_kj_per_mol": -9.0}
{"distance_angstrom": 4.90, "energy_kj_per_mol": -6.0}
{"distance_angstrom": 5.90, "energy_kj_per_mol": -2.8}
{"distance_angstrom": 6.90, "energy_kj_per_mol": -1.5}
{"distance_angstrom": 8.90, "energy_kj_per_mol": -0.6}

aniline (Nc1ccccc1) and fluorobenzene (Fc1ccccc1), C···C

{"distance_angstrom": 3.17, "energy_kj_per_mol": -8.3}
{"distance_angstrom": 3.37, "energy_kj_per_mol": -16.5}
{"distance_angstrom": 3.57, "energy_kj_per_mol": -18.3}
{"distance_angstrom": 3.77, "energy_kj_per_mol": -17.2}
{"distance_angstrom": 3.97, "energy_kj_per_mol": -15.1}
{"distance_angstrom": 4.27, "energy_kj_per_mol": -11.7}
{"distance_angstrom": 4.57, "energy_kj_per_mol": -8.8}
{"distance_angstrom": 5.07, "energy_kj_per_mol": -5.5}
{"distance_angstrom": 5.57, "energy_kj_per_mol": -3.5}
{"distance_angstrom": 6.57, "energy_kj_per_mol": -1.5}
{"distance_angstrom": 7.57, "energy_kj_per_mol": -0.8}
{"distance_angstrom": 9.57, "energy_kj_per_mol": -0.3}

O=C(S)CF and uracil (O=c1cc[nH]c(=O)[nH]1), O···H

{"distance_angstrom": 1.48, "energy_kj_per_mol": -15.6}
{"distance_angstrom": 1.68, "energy_kj_per_mol": -39.3}
{"distance_angstrom": 1.88, "energy_kj_per_mol": -44.4}
{"distance_angstrom": 2.08, "energy_kj_per_mol": -41.7}
{"distance_angstrom": 2.28, "energy_kj_per_mol": -36.4}
{"distance_angstrom": 2.58, "energy_kj_per_mol": -28.0}
{"distance_angstrom": 2.88, "energy_kj_per_mol": -21.1}
{"distance_angstrom": 3.38, "energy_kj_per_mol": -13.4}
{"distance_angstrom": 3.88, "energy_kj_per_mol": -8.8}
{"distance_angstrom": 4.88, "energy_kj_per_mol": -4.3}
{"distance_angstrom": 5.88, "energy_kj_per_mol": -2.3}
{"distance_angstrom": 7.88, "energy_kj_per_mol": -1.0}

C/C(Cl)=N/O and methyl formate (COC=O), H···O

{"distance_angstrom": 1.51, "energy_kj_per_mol": -3.2}
{"distance_angstrom": 1.71, "energy_kj_per_mol": -21.6}
{"distance_angstrom": 1.91, "energy_kj_per_mol": -25.4}
{"distance_angstrom": 2.11, "energy_kj_per_mol": -23.4}
{"distance_angstrom": 2.31, "energy_kj_per_mol": -19.7}
{"distance_angstrom": 2.61, "energy_kj_per_mol": -14.0}
{"distance_angstrom": 2.91, "energy_kj_per_mol": -9.7}
{"distance_angstrom": 3.41, "energy_kj_per_mol": -5.2}
{"distance_angstrom": 3.91, "energy_kj_per_mol": -2.9}
{"distance_angstrom": 4.91, "energy_kj_per_mol": -1.0}
{"distance_angstrom": 5.91, "energy_kj_per_mol": -0.3}
{"distance_angstrom": 7.91, "energy_kj_per_mol": -0.1}

hydrosulfide ([SH-]) and hydrogen fluoride (F), S···H

{"distance_angstrom": 1.59, "energy_kj_per_mol": -66.0}
{"distance_angstrom": 1.79, "energy_kj_per_mol": -98.7}
{"distance_angstrom": 1.99, "energy_kj_per_mol": -105.9}
{"distance_angstrom": 2.19, "energy_kj_per_mol": -101.7}
{"distance_angstrom": 2.39, "energy_kj_per_mol": -93.0}
{"distance_angstrom": 2.69, "energy_kj_per_mol": -78.1}
{"distance_angstrom": 2.99, "energy_kj_per_mol": -64.5}
{"distance_angstrom": 3.49, "energy_kj_per_mol": -46.9}
{"distance_angstrom": 3.99, "energy_kj_per_mol": -34.8}
{"distance_angstrom": 4.99, "energy_kj_per_mol": -20.9}
{"distance_angstrom": 5.99, "energy_kj_per_mol": -13.7}
{"distance_angstrom": 7.99, "energy_kj_per_mol": -7.5}

c1cnc[nH]1 and aniline (Nc1ccccc1), H···N

{"distance_angstrom": 1.71, "energy_kj_per_mol": -14.9}
{"distance_angstrom": 1.91, "energy_kj_per_mol": -30.7}
{"distance_angstrom": 2.11, "energy_kj_per_mol": -34.3}
{"distance_angstrom": 2.31, "energy_kj_per_mol": -32.3}
{"distance_angstrom": 2.51, "energy_kj_per_mol": -28.5}
{"distance_angstrom": 2.81, "energy_kj_per_mol": -22.2}
{"distance_angstrom": 3.11, "energy_kj_per_mol": -17.0}
{"distance_angstrom": 3.61, "energy_kj_per_mol": -11.0}
{"distance_angstrom": 4.11, "energy_kj_per_mol": -7.3}
{"distance_angstrom": 5.11, "energy_kj_per_mol": -3.6}
{"distance_angstrom": 6.11, "energy_kj_per_mol": -2.1}
{"distance_angstrom": 8.11, "energy_kj_per_mol": -0.9}